Conformers (calculated, gas phase, atoms numbered as in the SMILES, hydrogens last, from a machine-learned potential, ±0.4 kJ/mol)

**CC[C@H]1CC[C@@H]([N+](=O)[O-])[C@H](CN)[C@](F)(NC)[C@H]1CCn1cccc1**

conformer	shape	energy above the lowest (kJ/mol)
1	C1-C2-C3-C4 164°; C5-C6-N7-O8 -125°; C6-C10-C11-N12 -57°; C10-C11-N12-H39 -149°; C10-C13-N15-C16 175°; hydrogen bond N15-H···N12 2.25 Å	0.00
2	C1-C2-C3-C4 165°; C5-C6-N7-O8 49°; C6-C10-C11-N12 95°; C10-C11-N12-H39 -68°; C10-C13-N15-C16 171°; hydrogen bond N12-H···O8 2.25 Å	9.00
3	C1-C2-C3-C4 71°; C5-C6-N7-O8 80°; C6-C10-C11-N12 152°; C10-C11-N12-H39 -64°; C10-C13-N15-C16 174°	13.25
4	C1-C2-C3-C4 65°; C5-C6-N7-O8 -136°; C6-C10-C11-N12 86°; C10-C11-N12-H39 53°; C10-C13-N15-C16 175°	27.32

**C=C(C)C1=CCC[C@H]1Oc1ccccc1**

conformer	shape	energy above the lowest (kJ/mol)
1	C1-C2-C4-C5 -176°; C7-C8-O9-C10 -79°; C8-O9-C10-C11 -177°	0.00
2	C1-C2-C4-C5 -174°; C7-C8-O9-C10 56°; C8-O9-C10-C11 -101°	7.84

**FC(F)(F)OCOCOCc1ccncc1**

conformer	shape	energy above the lowest (kJ/mol)
1	F1-C2-O5-C6 179°; C2-O5-C6-O7 85°; O5-C6-O7-C8 89°; C6-O7-C8-O9 -63°; O7-C8-O9-C10 -65°	0.00
2	F1-C2-O5-C6 62°; C2-O5-C6-O7 -131°; O5-C6-O7-C8 73°; C6-O7-C8-O9 64°; O7-C8-O9-C10 71°	1.29
3	F1-C2-O5-C6 -59°; C2-O5-C6-O7 88°; O5-C6-O7-C8 86°; C6-O7-C8-O9 -64°; O7-C8-O9-C10 -66°	1.34
4	F1-C2-O5-C6 179°; C2-O5-C6-O7 131°; O5-C6-O7-C8 -75°; C6-O7-C8-O9 -66°; O7-C8-O9-C10 -69°	1.36
5	F1-C2-O5-C6 62°; C2-O5-C6-O7 -173°; O5-C6-O7-C8 92°; C6-O7-C8-O9 -60°; O7-C8-O9-C10 -68°	5.79